## Calculated bond dissociation enthalpy by substituent (gas phase, 298.15 K, from a machine-learned potential, ±0.6 kcal/mol)

| substituent | molecule | product | bond dissociation enthalpy (kcal/mol) |
| --- | --- | --- | --- |
| acetoxy | CC(=O)OCOC(=O)CS(C)(=O)=O | CC(=O)O[CH]OC(=O)CS(C)(=O)=O + [H] | 103.3 |
| ethyl | CCCOC(=O)CS(C)(=O)=O | CC[CH]OC(=O)CS(C)(=O)=O + [H] | 99.1 |
| methylsulfonyl | CS(=O)(=O)COC(=O)CS(C)(=O)=O | CS(=O)(=O)[CH]OC(=O)CS(C)(=O)=O + [H] | 102.4 |
| nitro | CS(=O)(=O)CC(=O)OC[N+](=O)[O-] | CS(=O)(=O)CC(=O)O[CH][N+](=O)[O-] + [H] | 98.9 |
| amino | CS(=O)(=O)CC(=O)OCN | CS(=O)(=O)CC(=O)O[CH]N + [H] | 97.4 |
| cyano | CS(=O)(=O)CC(=O)OCC#N | CS(=O)(=O)CC(=O)O[CH]C#N + [H] | 91.9 |
| tert-butyl | CC(C)(C)COC(=O)CS(C)(=O)=O | CC(C)(C)[CH]OC(=O)CS(C)(=O)=O + [H] | 99.2 |
| phenyl | CS(=O)(=O)CC(=O)OCc1ccccc1 | CS(=O)(=O)CC(=O)O[CH]c1ccccc1 + [H] | 87.7 |